Bond lengths and angles, computed (isolated molecules, atoms numbered as in the SMILES, hydrogens last)

**COC(=O)/C(CCC#N)=N\O**

bond     length (Å)
C1-O2    1.437
O2-C3    1.330
C3=O4    1.203
C3-C5    1.503
C5-C6    1.496
C6-C7    1.526
C7-C8    1.462
C8#N9    1.156
C5=N10   1.274
N10-O11  1.396

angle       value (degrees)
C1-O2-C3    114.3
O2-C3-O4    125.4
O2-C3-C5    111.8
O4-C3-C5    122.7
C3-C5-C6    117.0
C3-C5-N10   123.1
C6-C5-N10   119.8
C5-C6-C7    112.8
C6-C7-C8    110.7
C7-C8-N9    178.7
C5-N10-O11  111.5

**COC(=O)/C(CCF)=N/O**

bond    length (Å)
C1-O2   1.433
O2-C3   1.329
C3=O4   1.208
C3-C5   1.494
C5-C6   1.496
C6-C7   1.517
C7-F8   1.385
C5=N9   1.281
N9-O10  1.389

angle      value (degrees)
C1-O2-C3   114.1
O2-C3-O4   124.5
O2-C3-C5   114.0
O4-C3-C5   121.5
C3-C5-C6   117.8
C3-C5-N9   116.4
C6-C5-N9   125.7
C5-C6-C7   110.2
C6-C7-F8   109.0
C5-N9-O10  111.2

**COC(=O)/C(CP(C)C)=N/O**

bond     length (Å)
C1-O2    1.433
O2-C3    1.332
C3=O4    1.207
C3-C5    1.497
C5-C6    1.486
C6-P7    1.864
P7-C8    1.838
P7-C9    1.834
C5=N10   1.283
N10-O11  1.394

angle       value (degrees)
C1-O2-C3    114.1
O2-C3-O4    124.2
O2-C3-C5    113.7
O4-C3-C5    122.1
C3-C5-C6    117.7
C3-C5-N10   115.5
C6-C5-N10   126.8
C5-C6-P7    115.5
C6-P7-C8    101.2
C6-P7-C9    101.5
C8-P7-C9    98.8
C5-N10-O11  111.4

**COC(=O)/C(Cc1cccs1)=N/O**

bond     length (Å)
C1-O2    1.433
O2-C3    1.330
C3=O4    1.208
C3-C5    1.494
C5-C6    1.502
C6-C7    1.502
C7:C8    1.367
C8:C9    1.422
C9:C10   1.365
C10:S11  1.712
C5=N12   1.280
N12-O13  1.390
S11:C7   1.721

angle       value (degrees)
C1-O2-C3    114.0
O2-C3-O4    124.3
O2-C3-C5    114.0
O4-C3-C5    121.7
C3-C5-C6    117.0
C3-C5-N12   116.9
C6-C5-N12   126.0
C5-C6-C7    111.0
C6-C7-C8    127.3
C6-C7-S11   121.7
C8-C7-S11   111.0
C7-C8-C9    112.9
C8-C9-C10   112.4
C9-C10-S11  111.6